**Enthalpies of homolysis (calculated, gas phase, 298.15 K, some bonds left out, ±0.5 kcal/mol)**

**CC(=O)CCO[SiH2]c1ccc([N+](=O)[O-])cc1**

bond	radicals formed	enthalpy of homolysis (kcal/mol)
C-C	methyl radical ([CH3]) + O=[C]CCO[SiH2]c1ccc([N+](=O)[O-])cc1	86.8
C-C	acetyl radical (C[C]=O) + [CH2]CO[SiH2]c1ccc([N+](=O)[O-])cc1	86.7
C-C	[CH2]C(C)=O + [CH2]O[SiH2]c1ccc([N+](=O)[O-])cc1	84.7
C-O	[CH2]CC(C)=O + [O][SiH2]c1ccc([N+](=O)[O-])cc1	99.3
O-Si	CC(=O)CC[O] + O=[N+]([O-])c1ccc([SiH2])cc1	116.1
C-Si	CC(=O)CCO[SiH2] + O=[N+]([O-])c1cc[c]cc1	103.4
C-H	[CH2]C(=O)CCO[SiH2]c1ccc([N+](=O)[O-])cc1 + hydrogen atom ([H])	96.7
C-H	CC(=O)[CH]CO[SiH2]c1ccc([N+](=O)[O-])cc1 + hydrogen atom ([H])	95.1
C-H	CC(=O)C[CH]O[SiH2]c1ccc([N+](=O)[O-])cc1 + hydrogen atom ([H])	97.4
Si-H	CC(=O)CCO[SiH]c1ccc([N+](=O)[O-])cc1 + hydrogen atom ([H])	94.5
C-H	CC(=O)CCO[SiH2]c1[c]cc([N+](=O)[O-])cc1 + hydrogen atom ([H])	112.0
C-H	CC(=O)CCO[SiH2]c1c[c]c([N+](=O)[O-])cc1 + hydrogen atom ([H])	115.1

**CC(C)c1cc([N+](=O)[O-])no1**

bond	radicals formed	enthalpy of homolysis (kcal/mol)
C-C	methyl radical ([CH3]) + C[CH]c1cc([N+](=O)[O-])no1	76.8
C-C	isopropyl radical (C[CH]C) + O=[N+]([O-])c1c[c]on1	112.7
C-H	[CH2]C(C)c1cc([N+](=O)[O-])no1 + hydrogen atom ([H])	103.2
C-H	C[C](C)c1cc([N+](=O)[O-])no1 + hydrogen atom ([H])	84.7
C-H	CC(C)c1[c]c([N+](=O)[O-])no1 + hydrogen atom ([H])	123.5
C-N	CC(C)c1c[c]no1 + O=[N+][O-]	69.7

**CC(O)(O)Cl**

bond	radicals formed	enthalpy of homolysis (kcal/mol)
C-C	methyl radical ([CH3]) + O[C](O)Cl	91.0
C-O	C[C](O)Cl + hydroxyl radical ([OH])	99.2
C-Cl	C[C](O)O + chlorine atom ([Cl])	84.8
C-H	[CH2]C(O)(O)Cl + hydrogen atom ([H])	103.6

**CC(=O)Oc1cccc(C2CC2)n1**

bond	radicals formed	enthalpy of homolysis (kcal/mol)
C-C	methyl radical ([CH3]) + O=[C]Oc1cccc(C2CC2)n1	92.1
C-O	acetyl radical (C[C]=O) + [O]c1cccc(C2CC2)n1	79.4
C-O	CC([O])=O + [c]1cccc(C2CC2)n1	100.4
C-C	CC(=O)Oc1ccc[c]n1 + [CH]1CC1	112.3
C-H	[CH2]C(=O)Oc1cccc(C2CC2)n1 + hydrogen atom ([H])	98.9
C-H	CC(=O)Oc1[c]ccc(C2CC2)n1 + hydrogen atom ([H])	114.8
C-H	CC(=O)Oc1c[c]cc(C2CC2)n1 + hydrogen atom ([H])	112.5
C-H	CC(=O)Oc1cc[c]c(C2CC2)n1 + hydrogen atom ([H])	114.1
C-H	CC(=O)Oc1cccc([C]2CC2)n1 + hydrogen atom ([H])	101.3
C-H	CC(=O)Oc1cccc(C2[CH]C2)n1 + hydrogen atom ([H])	109.0

**CC(=O)C=N**

bond	radicals formed	enthalpy of homolysis (kcal/mol)
C-C	methyl radical ([CH3]) + N=C[C]=O	87.8
C-C	acetyl radical (C[C]=O) + [CH]=N	81.4
C-H	[CH2]C(=O)C=N + hydrogen atom ([H])	95.6
C-H	CC(=O)[C]=N + hydrogen atom ([H])	96.0
N-H	CC(=O)C=[N] + hydrogen atom ([H])	90.0

**O=C(OO)C1CCCC1**

bond	radicals formed	enthalpy of homolysis (kcal/mol)
C-O	O=[C]C1CCCC1 + [O]O	83.0
O-O	[O]C(=O)C1CCCC1 + hydroxyl radical ([OH])	46.1
O-H	[O]OC(=O)C1CCCC1 + hydrogen atom ([H])	96.9
C-H	O=C(OO)[C]1CCCC1 + hydrogen atom ([H])	88.7
C-H	O=C(OO)C1[CH]CCC1 + hydrogen atom ([H])	97.1
C-H	O=C(OO)C1C[CH]CC1 + hydrogen atom ([H])	96.6

**CC(=O)c1cccc(Cc2ccc(C#N)cc2)c1**

bond	radicals formed	enthalpy of homolysis (kcal/mol)
C-C	methyl radical ([CH3]) + N#Cc1ccc(Cc2cccc([C]=O)c2)cc1	85.2
C-C	acetyl radical (C[C]=O) + N#Cc1ccc(Cc2c[c]ccc2)cc1	98.0
C-C	CC(=O)c1c[c]ccc1 + [CH2]c1ccc(C#N)cc1	90.2
C-C	[CH2]c1cccc(C(C)=O)c1 + N#Cc1cc[c]cc1	91.7
C-C	CC(=O)c1cccc(Cc2cc[c]cc2)c1 + [C]#N	134.1
C-H	[CH2]C(=O)c1cccc(Cc2ccc(C#N)cc2)c1 + hydrogen atom ([H])	96.7
C-H	CC(=O)c1[c]ccc(Cc2ccc(C#N)cc2)c1 + hydrogen atom ([H])	112.2
C-H	CC(=O)c1c[c]cc(Cc2ccc(C#N)cc2)c1 + hydrogen atom ([H])	112.9
C-H	CC(=O)c1cc[c]c(Cc2ccc(C#N)cc2)c1 + hydrogen atom ([H])	113.0
C-H	CC(=O)c1cccc([CH]c2ccc(C#N)cc2)c1 + hydrogen atom ([H])	82.9
C-H	CC(=O)c1cccc(Cc2[c]cc(C#N)cc2)c1 + hydrogen atom ([H])	113.3
C-H	CC(=O)c1cccc(Cc2c[c]c(C#N)cc2)c1 + hydrogen atom ([H])	114.4
C-H	CC(=O)c1[c]c(Cc2ccc(C#N)cc2)ccc1 + hydrogen atom ([H])	112.2

**CC1(CC#N)OCCO1**

bond	radicals formed	enthalpy of homolysis (kcal/mol)
C-C	methyl radical ([CH3]) + N#CC[C]1OCCO1	88.2
C-C	C[C]1OCCO1 + [CH2]C#N	80.0
C-C	[CH2]C1(C)OCCO1 + [C]#N	123.3
C-H	[CH2]C1(CC#N)OCCO1 + hydrogen atom ([H])	104.2
C-H	CC1([CH]C#N)OCCO1 + hydrogen atom ([H])	95.6
C-H	CC1(CC#N)O[CH]CO1 + hydrogen atom ([H])	96.5